Computed positions (Å), relaxed molecules. Atoms in no particular order

C1: at (-1.878, -0.735, -2.365)
H2: at (1.660, -2.254, -2.078)
H3: at (-1.729, 3.384, 2.368)
C4: at (0.870, -1.016, 0.099)
C5: at (0.270, 0.776, 1.729)
H6: at (-3.471, -0.969, -0.818)
H7: at (3.366, -2.140, -1.600)
H8: at (2.523, -0.709, -2.180)
C9: at (-0.286, -0.947, -0.801)
H10: at (0.300, -0.635, -2.881)
H11: at (1.493, -0.948, 2.106)
C12: at (0.598, -0.675, 1.549)
H13: at (-2.390, -0.604, -3.301)
N14: at (2.073, -1.298, -0.222)
C15: at (-2.451, -0.910, -1.150)
S16: at (1.466, 1.992, 1.485)
H17: at (0.676, 4.277, 1.808)
C18: at (2.410, -1.624, -1.593)
C19: at (0.356, 3.249, 1.832)
C20: at (-0.885, 2.759, 2.119)
C21: at (-0.932, 1.339, 2.057)
H22: at (-0.240, -1.262, 1.923)
O23: at (-1.508, -1.036, -0.188)
H24: at (-1.818, 0.749, 2.241)
C25: at (-0.469, -0.762, -2.143)

Bonds of each atom but hydrogen, with their lengths:
C1: H13 1.075, C15 1.355, C25 1.427
C4: C9 1.467, C12 1.514, N14 1.277
C5: C12 1.498, S16 1.723, C21 1.367
C9: C4 1.467, O23 1.370, C25 1.367
C12: C4 1.514, C5 1.498, H11 1.089, H22 1.089
N14: C4 1.277, C18 1.449
C15: C1 1.355, H6 1.074, O23 1.353
S16: C5 1.723, C19 1.712
C18: H2 1.093, H7 1.086, H8 1.093, N14 1.449
C19: S16 1.712, H17 1.077, C20 1.365
C20: H3 1.079, C19 1.365, C21 1.422
C21: C5 1.367, C20 1.422, H24 1.080
O23: C9 1.370, C15 1.353
C25: C1 1.427, C9 1.367, H10 1.073

Double bond: C4=N14
Aromatic bonds: C1:C15, C1:C25, C5:S16, C5:C21, C9:O23, C9:C25, C15:O23, S16:C19, C19:C20, C20:C21

N14=C4 Z: C18 and C9 on the same side

SMILES: C/N=C(/Cc1cccs1)c1ccco1

Atoms in the order of the SMILES: C18, N14, C4, C12, C5, C21, C20, C19, S16, C9, C25, C1, C15, O23


C1: at (-0.602, 1.828, 1.639)
F2: at (-0.881, 1.788, 3.959)
C3: at (0.233, -1.198, -1.437)
C4: at (-1.522, 1.628, 2.792)
H5: at (-0.638, -1.214, -2.100)
H6: at (-0.136, 2.803, 1.594)
C7: at (1.216, -2.186, -2.007)
C8: at (0.534, 1.084, -0.396)
H9: at (1.496, 0.447, -2.137)
F10: at (-2.520, 2.524, 2.778)
C11: at (0.805, 0.181, -1.348)
H12: at (-0.869, -0.070, 0.827)
C13: at (-0.365, 0.881, 0.725)
H14: at (1.015, 2.052, -0.458)
H15: at (1.402, -4.013, -2.338)
F16: at (-2.079, 0.414, 2.808)
H17: at (-0.114, -1.580, -0.479)
O18: at (0.736, -3.443, -1.935)
O19: at (2.286, -1.923, -2.488)

Bonds of each atom but hydrogen, with their lengths:
C1: C4 1.489, H6 1.082, C13 1.337
F2: C4 1.341
C3: H5 1.095, C7 1.506, C11 1.496, H17 1.088
C4: C1 1.489, F2 1.341, F10 1.341, F16 1.336
C7: C3 1.506, O18 1.347, O19 1.202
C8: C11 1.340, C13 1.451, H14 1.083
F10: C4 1.341
C11: C3 1.496, C8 1.340, H9 1.082
C13: C1 1.337, C8 1.451, H12 1.081
F16: C4 1.336
O18: C7 1.347, H15 0.965
O19: C7 1.202

Double bonds: C1=C13, C7=O19, C8=C11

C11=C8 Z: C3 and C13 on the same side
C13=C1 E: C8 and C4 on opposite sides

SMILES: O=C(O)C/C=C\C=C\C(F)(F)F

Atoms in the order of the SMILES: O19, C7, O18, C3, C11, C8, C13, C1, C4, F2, F10, F16